Conformers of COC[C@@H]1CC[C@H]1c1cccs1, computed (gas phase, atoms numbered as in the SMILES, hydrogens last, from a machine-learned potential, ±0.004 eV)

conformer: shape | energy above the lowest (eV)
1: C1-O2-C3-C4 178°; O2-C3-C4-C5 52°; C6-C7-C8-C9 -139° | 0.000
2: C1-O2-C3-C4 -180°; O2-C3-C4-C5 -70°; C6-C7-C8-C9 -124° | 0.036
3: C1-O2-C3-C4 180°; O2-C3-C4-C5 53°; C6-C7-C8-C9 103° | 0.036
4: C1-O2-C3-C4 -179°; O2-C3-C4-C5 177°; C6-C7-C8-C9 129° | 0.038